# Bond dissociation enthalpy by substituent, computed (isolated molecules, 298.15 K, from a machine-learned potential, ±0.5 kcal/mol)

substituent: molecule, product, bond dissociation enthalpy (kcal/mol)
- carbamoyl: N#Cc1ncc(C(N)=O)cn1, N#Cc1n[c]c(C(N)=O)cn1 + [H], 105.5
- hydroxymethyl: N#Cc1ncc(CO)cn1, N#Cc1n[c]c(CO)cn1 + [H], 106.9
- ethyl: CCc1cnc(C#N)nc1, CCc1[c]nc(C#N)nc1 + [H], 107.3
- acetoxy: CC(=O)Oc1cnc(C#N)nc1, CC(=O)Oc1[c]nc(C#N)nc1 + [H], 108.4
- trifluoromethyl: N#Cc1ncc(C(F)(F)F)cn1, N#Cc1n[c]c(C(F)(F)F)cn1 + [H], 108.8

- 4-fluorophenyl: Cc1ccc(CC(=O)c2ccc(F)cc2)cc1, [CH2]c1ccc(C)cc1 + O=[C]c1ccc(F)cc1, 71.9
- dimethylamino: Cc1ccc(CC(=O)N(C)C)cc1, [CH2]c1ccc(C)cc1 + CN(C)[C]=O, 72.9
- 2-furyl: Cc1ccc(CC(=O)c2ccco2)cc1, [CH2]c1ccc(C)cc1 + O=[C]c1ccco1, 73.5
- hydroxymethyl: Cc1ccc(CC(=O)CO)cc1, [CH2]c1ccc(C)cc1 + O=[C]CO, 74.2
- amino: Cc1ccc(CC(N)=O)cc1, [CH2]c1ccc(C)cc1 + N[C]=O, 75.6